**Electron affinities of radicals (calculated, gas phase, 298.15 K, ±0.5 kcal/mol)**

| radical | anion | electron affinity (kcal/mol) |
| --- | --- | --- |
| CN(C)CC#C[CH]C#N | CN(C)CC#C[CH-]C#N | 47.6 |
| CN(C)CC#CC[NH] | CN(C)CC#CC[NH-] | 24.1 |
| COC(=O)C#CCC[O] | COC(=O)C#CCC[O-] | 56.8 |
| COC(=O)[CH]C#CCCl | COC(=O)[CH-]C#CCCl | 54.3 |
| COC(=O)[CH]C#CCc1ccccc1 | COC(=O)[CH-]C#CCc1ccccc1 | 46.5 |